## Bonds broken and formed (computed, gas phase, 298.15 K, bond dissociation enthalpies in kJ/mol, from a machine-learned potential, ±1.9 kJ/mol)

NCC=CBr + F → NF + CC=CBr
Broken: N-C in NCC=CBr 290.9, F-H in F 570.3
Formed: N-F in NF 291.8, C-H in CC=CBr 362.2
ΔH = 861.2 - 654.0 = 207.2 kJ/mol

NCC=CC=O + BrBr → NCC=CBr + O=CBr
Broken: C-C in NCC=CC=O 411.3, Br-Br in BrBr 192.5
Formed: C-Br in NCC=CBr 336.8, C-Br in O=CBr 283.1
ΔH = 603.8 - 619.9 = -16.1 kJ/mol

NCC=C[N+](=O)[O-] + CCl → CCC=C[N+](=O)[O-] + NCl
Broken: C-N in NCC=C[N+](=O)[O-] 294.5, C-Cl in CCl 349.7
Formed: C-C in CCC=C[N+](=O)[O-] 312.5, N-Cl in NCl 256.4
ΔH = 644.2 - 568.9 = 75.3 kJ/mol